## Heats of reaction, calculated (gas phase, 298.15 K, ±0.03 eV)

reaction: heat of reaction (eV) | ΔG (eV)
COS(=O)(=O)OCCO = C=COS(=O)(=O)OC + water (O): 0.446 | -0.048
COS(=O)(=O)OCCO + chlorine (ClCl) = O=S(=O)(OCCl)OCCO + hydrogen chloride (Cl): -1.170 | -1.108
COS(=O)(=O)OCCO + methane (C) = CCOS(=O)(=O)OC + methanol (CO): 0.254 | 0.164
COS(=O)(=O)OCCO + chlorine (ClCl) = COS(=O)(=O)OCC(O)Cl + hydrogen chloride (Cl): -1.364 | -1.308